Computed conformers of C=Cc1csc(OC)n1 (isolated molecules, atoms numbered as in the SMILES, hydrogens last, ±0.1 kcal/mol)

conformer	shape	ΔE (kcal/mol)
1	C1-C2-C3-C4 -180°; S5-C6-O7-C8 180°	0.00
2	C1-C2-C3-C4 -1°; S5-C6-O7-C8 -180°	2.00
3	C1-C2-C3-C4 -180°; S5-C6-O7-C8 -1°	3.20
4	C1-C2-C3-C4 0°; S5-C6-O7-C8 -1°	5.10

16
C=Cc1csc(OC)n1 conformer 1, 0.00 kcal/mol
C 2.28 1.31 -0.64
C 1.27 1.09 -1.49
C 0.05 0.39 -1.13
C -0.99 0.16 -1.98
S -2.25 -0.71 -1.18
C -1.26 -0.69 0.25
O -1.75 -1.28 1.34
C -0.88 -1.22 2.48
N -0.12 -0.10 0.16
H 2.23 0.96 0.38
H 3.17 1.84 -0.97
H 1.33 1.45 -2.51
H -1.08 0.45 -3.01
H -1.41 -1.75 3.27
H -0.69 -0.19 2.76
H 0.07 -1.71 2.25

16
C=Cc1csc(OC)n1 conformer 2, 2.00 kcal/mol
C 2.34 2.24 -0.26
C 1.76 1.04 -0.21
C 0.33 0.80 -0.01
C -0.65 1.72 0.18
S -2.18 0.96 0.38
C -1.38 -0.57 0.18
O -2.12 -1.67 0.24
C -1.38 -2.89 0.08
N -0.10 -0.52 -0.01
H 3.41 2.33 -0.42
H 1.78 3.16 -0.16
H 2.35 0.15 -0.33
H -0.56 2.80 0.22
H -2.11 -3.68 0.15
H -0.63 -2.98 0.86
H -0.88 -2.90 -0.89

16
C=Cc1csc(OC)n1 conformer 3, 3.20 kcal/mol
C 1.01 -2.17 2.23
C 0.51 -0.93 2.33
C 0.12 -0.12 1.18
C -0.38 1.14 1.26
S -0.72 1.76 -0.31
C -0.15 0.24 -0.96
O -0.12 -0.01 -2.27
C -0.60 1.02 -3.12
N 0.25 -0.63 -0.10
H 1.14 -2.63 1.26
H 1.28 -2.73 3.11
H 0.38 -0.47 3.30
H -0.57 1.73 2.15
H 0.01 1.92 -3.01
H -1.64 1.24 -2.91
H -0.50 0.64 -4.13

16
C=Cc1csc(OC)n1 conformer 4, 5.10 kcal/mol
C -1.62 -3.08 0.47
C -1.67 -1.84 -0.00
C -0.58 -0.86 0.08
C 0.65 -1.03 0.63
S 1.58 0.40 0.48
C 0.23 1.14 -0.33
O 0.25 2.40 -0.78
C 1.45 3.12 -0.55
N -0.81 0.39 -0.47
H -0.75 -3.48 0.97
H -2.47 -3.74 0.37
H -2.56 -1.47 -0.49
H 1.06 -1.91 1.11
H 2.30 2.63 -1.03
H 1.65 3.22 0.52
H 1.30 4.10 -0.99